**Computed conformers (isolated molecules, atoms numbered as in the SMILES, hydrogens last, from a machine-learned potential, ±0.4 kJ/mol)**

CC(=O)C(=S)C[C@H]1CO1:

conformer: shape, relative energy (kJ/mol)
- 1: C1-C2-C4-S5 -10°; C2-C4-C6-C7 -69°; C4-C6-C7-C8 -138°, 0.0
- 2: C1-C2-C4-S5 3°; C2-C4-C6-C7 -90°; C4-C6-C7-C8 92°, 0.1
- 3: C1-C2-C4-S5 50°; C2-C4-C6-C7 83°; C4-C6-C7-C8 -130°, 0.6
- 4: C1-C2-C4-S5 -8°; C2-C4-C6-C7 77°; C4-C6-C7-C8 85°, 0.9

CC(=O)C(=S)CCCO:

- 1: C1-C2-C4-S5 -21°; C2-C4-C6-C7 -88°; C4-C6-C7-C8 63°; C6-C7-C8-O9 -72°; C7-C8-O9-H19 172°, 0.0
- 2: C1-C2-C4-S5 -18°; C2-C4-C6-C7 -92°; C4-C6-C7-C8 59°; C6-C7-C8-O9 -67°; C7-C8-O9-H19 -62°, 0.9
- 3: C1-C2-C4-S5 -34°; C2-C4-C6-C7 114°; C4-C6-C7-C8 -80°; C6-C7-C8-O9 62°; C7-C8-O9-H19 -82°; hydrogen bond O9-H···O3 1.98 Å, 3.3
- 4: C1-C2-C4-S5 1°; C2-C4-C6-C7 -80°; C4-C6-C7-C8 -179°; C6-C7-C8-O9 59°; C7-C8-O9-H19 65°, 6.3
- 5: C1-C2-C4-S5 68°; C2-C4-C6-C7 -49°; C4-C6-C7-C8 -68°; C6-C7-C8-O9 57°; C7-C8-O9-H19 44°; hydrogen bond O9-H···O3 1.98 Å, 8.0